## Heats of reaction (calculated, isolated molecules, 298.15 K, from a machine-learned potential, ±3 kJ/mol)

{"reaction": "CC(=O)OCC(=O)SCC(C)(C)C + water (O) -> acetic acid (CC(=O)O) + CC(C)(C)CSC(=O)CO", "heat_of_reaction_kj_per_mol": 9}
{"reaction": "CC(=O)OCC(=O)SCC(C)(C)C + chlorine (ClCl) -> CC(=O)OCC(=O)SC(Cl)C(C)(C)C + hydrogen chloride (Cl)", "heat_of_reaction_kj_per_mol": -110}
{"reaction": "CC(=O)SCB(O)O + chlorine (ClCl) -> O=C(CCl)SCB(O)O + hydrogen chloride (Cl)", "heat_of_reaction_kj_per_mol": -95}
{"reaction": "CC(=O)SCB(O)O + hydrogen peroxide (OO) -> CC(=O)S(=O)CB(O)O + water (O)", "heat_of_reaction_kj_per_mol": -183}
{"reaction": "CC(=O)SCBr + hydrogen chloride (Cl) -> CC(=O)SCCl + hydrogen bromide (Br)", "heat_of_reaction_kj_per_mol": 10}
{"reaction": "CC(=O)SCC(C)(C)C + methane (C) -> ethane (CC) + CC(C)(C)CSC=O", "heat_of_reaction_kj_per_mol": 42}
{"reaction": "CC(=O)SCC(C)(C)C + chlorine (ClCl) -> CC(C)(C)CSC(=O)CCl + hydrogen chloride (Cl)", "heat_of_reaction_kj_per_mol": -98}
{"reaction": "CC(=O)SCC(F)(F)F + chlorine (ClCl) -> O=C(CCl)SCC(F)(F)F + hydrogen chloride (Cl)", "heat_of_reaction_kj_per_mol": -93}
{"reaction": "CC(=O)SCC(F)F + chlorine (ClCl) -> O=C(CCl)SCC(F)F + hydrogen chloride (Cl)", "heat_of_reaction_kj_per_mol": -94}
{"reaction": "CC(=O)SCC(F)F + chlorine (ClCl) -> CC(=O)SCC(F)(F)Cl + hydrogen chloride (Cl)", "heat_of_reaction_kj_per_mol": -120}